Distorted molecules, computed positions (Å) and forces (eV/Å, ±0.009). Atoms in the order of the SMILES, hydrogens last

**CN(C)CC(=O)/C=C(\O)[S@@](C)=O**

Energy above the relaxed shape: 1.987 eV

atom x y z Fx Fy Fz
C1 1.810 -1.583 1.295 0.955 -2.492 -5.087
N2 2.056 -0.467 0.429 -0.242 -0.704 -2.475
C3 3.423 -0.290 0.050 2.169 -2.956 3.486
C4 1.500 0.719 0.876 1.095 2.466 2.842
C5 0.031 0.771 0.947 0.245 -2.777 -5.385
O6 -0.554 1.412 1.738 -2.241 2.609 3.621
C7 -0.686 0.096 -0.186 -3.894 2.162 3.856
C8 -2.099 0.160 -0.125 5.188 -2.287 -4.079
O9 -2.827 0.821 0.629 -2.558 2.684 3.452
S10 -3.006 -0.741 -1.434 -0.848 0.091 1.348
C11 -3.711 0.706 -2.236 2.564 3.407 3.396
O12 -2.023 -1.352 -2.319 0.734 -0.195 -0.707
H13 0.803 -1.748 1.444 -2.238 -0.036 0.350
H14 2.185 -2.576 0.768 -0.503 2.037 1.137
H15 2.286 -1.430 2.149 2.202 0.269 4.193
H16 4.016 -0.145 1.070 -0.523 0.286 -1.734
H17 3.900 -1.268 -0.300 -0.961 1.326 -0.033
H18 3.630 0.509 -0.599 -0.071 0.934 -0.841
H19 1.788 0.976 1.990 0.084 -0.203 -1.515
H20 1.836 1.601 0.261 -0.340 -0.862 0.491
H21 -0.233 -0.490 -0.861 1.489 -1.891 -2.274
H22 -2.279 1.313 1.303 0.072 -0.488 -0.436
H23 -4.225 1.400 -1.435 0.567 -1.731 -1.615
H24 -2.851 1.342 -2.622 -0.993 -0.968 0.125
H25 -4.298 0.325 -2.970 -1.950 -0.678 -2.117

**C=C[C@@H](S/C=C\c1ccc(OC)cc1)[C@H]1CO1**

Energy above the relaxed shape: 1.120 eV

atom x y z Fx Fy Fz
C1 -1.839 -2.065 -4.246 0.010 0.009 -0.002
C2 -1.319 -2.225 -3.031 -0.018 -0.013 -0.011
C3 0.038 -1.728 -2.637 -0.022 0.003 0.016
S4 -0.235 -0.403 -1.413 -0.008 -0.002 -0.030
C5 1.422 -0.014 -0.996 0.222 -0.001 0.077
C6 1.831 0.685 0.076 -2.141 0.596 0.338
C7 0.877 1.313 1.141 14.255 -3.783 1.125
C8 1.657 1.489 2.398 -2.408 0.483 -0.458
C9 0.962 2.011 3.470 0.979 -0.335 -0.166
C10 -0.387 2.348 3.330 -0.878 0.074 -0.636
O11 -0.991 2.849 4.440 0.072 -0.004 0.039
C12 -2.357 3.194 4.323 -0.002 -0.037 -0.015
C13 -1.016 2.168 2.103 -0.554 0.511 1.161
C14 -0.301 1.633 1.031 -9.044 2.356 -1.426
C15 0.867 -2.856 -2.080 0.012 0.014 -0.010
C16 1.619 -3.722 -2.984 0.011 0.007 -0.032
O17 2.284 -2.726 -2.198 -0.013 -0.006 -0.001
H18 -1.296 -1.543 -5.024 -0.006 -0.009 0.007
H19 -2.821 -2.444 -4.489 0.007 0.003 0.001
H20 -1.884 -2.738 -2.260 0.008 0.006 -0.005
H21 0.552 -1.308 -3.502 0.008 0.004 -0.010
H22 2.158 -0.397 -1.689 0.005 -0.075 -0.007
H23 2.905 0.803 0.173 -0.181 0.211 0.281
H24 2.701 1.232 2.517 -0.142 -0.081 -0.373
H25 1.439 2.168 4.427 -0.019 0.026 0.049
H26 -2.960 2.326 4.049 0.018 0.015 -0.003
H27 -2.660 3.550 5.301 0.000 0.012 0.018
H28 -2.504 3.984 3.585 0.012 -0.003 -0.011
H29 -2.050 2.442 1.960 0.008 0.003 0.052
H30 -0.807 1.535 0.082 -0.189 0.031 -0.008
H31 0.533 -3.255 -1.128 0.000 0.000 0.007
H32 1.592 -3.517 -4.048 -0.003 -0.009 0.026
H33 1.829 -4.744 -2.698 0.002 -0.005 0.002